Computed conformers of C#CCC1=CCCC1 (gas phase, atoms numbered as in the SMILES, hydrogens last, ±0.4 kJ/mol)

conformer: shape | relative energy (kJ/mol)
- 1: C2-C3-C4-C5 1° | 0.0
- 2: C2-C3-C4-C5 119° | 1.6